**Computed isomers (gas phase, 298.15 K)**

**C17H23N3O4 (±1.4 kJ/mol)**

{"isomer": "CCO[C@H]1[C@H]([C@@H](C)c2ccc3onnc3c2)CNC[C@@H]1C(=O)OC", "delta_h_relative_to_the_lowest_isomer_listed_kj_per_mol": 4.1}
{"isomer": "CCO[C@H]1[C@H]([C@@H](C)c2ccc3onnc3c2)CNC[C@H]1C(=O)OC", "delta_h_relative_to_the_lowest_isomer_listed_kj_per_mol": 10.3}
{"isomer": "CCO[C@H]1[C@H]([C@H](C)c2ccc3onnc3c2)CNC[C@H]1C(=O)OC", "delta_h_relative_to_the_lowest_isomer_listed_kj_per_mol": 0.0}
{"isomer": "CCO[C@H]1[C@H]([C@H](C)c2ccc3onnc3c2)CNC[C@@H]1C(=O)OC", "delta_h_relative_to_the_lowest_isomer_listed_kj_per_mol": 4.3}

**C12H16S (±2 kJ/mol)**

{"isomer": "CS/C=C\\c1cccc(C(C)C)c1", "delta_h_relative_to_the_lowest_isomer_listed_kj_per_mol": 6.0}
{"isomer": "CC(C)c1cccc(/C=C/CS)c1", "delta_h_relative_to_the_lowest_isomer_listed_kj_per_mol": 0.0}

**C8H8F3NO2 (±1 kJ/mol)**

{"isomer": "C=C(CO/C=C/CC#N)OC(F)(F)F", "delta_h_relative_to_the_lowest_isomer_listed_kj_per_mol": 2.7}
{"isomer": "C=C(CO/C=C\\CC#N)OC(F)(F)F", "delta_h_relative_to_the_lowest_isomer_listed_kj_per_mol": 0.0}

**C5H7FO2 (±1.5 kJ/mol)**

{"isomer": "C/C(=C/F)CC(=O)O", "delta_h_relative_to_the_lowest_isomer_listed_kj_per_mol": 0.0}
{"isomer": "O=C(/C=C\\O)CCF", "delta_h_relative_to_the_lowest_isomer_listed_kj_per_mol": 35.7}
{"isomer": "COCCC(F)=C=O", "delta_h_relative_to_the_lowest_isomer_listed_kj_per_mol": 215.7}
{"isomer": "CC(=O)CC(=O)CF", "delta_h_relative_to_the_lowest_isomer_listed_kj_per_mol": 31.8}